Calculated bond lengths and angles (isolated molecules, atoms numbered as in the SMILES, hydrogens last):

C[C@@H]1C[C@@H]2C[C@H](NC(=O)CCl)OC[C@@H]2S1:

bond,length (Å)
C1-C2,1.517
C2-C3,1.518
C3-C4,1.524
C4-C5,1.532
C5-C6,1.518
C6-N7,1.446
N7-C8,1.341
C8=O9,1.221
C8-C10,1.518
C10-Cl11,1.781
C6-O12,1.415
O12-C13,1.427
C13-C14,1.517
C14-S15,1.819
S15-C2,1.826
C14-C4,1.544

angle,value (degrees)
C1-C2-C3,114.3
C1-C2-S15,110.8
C3-C2-S15,104.0
C2-C3-C4,107.6
C3-C4-C5,113.0
C3-C4-C14,107.3
C5-C4-C14,109.8
C4-C5-C6,110.6
C5-C6-N7,112.3
C5-C6-O12,112.5
N7-C6-O12,104.8
C6-N7-C8,121.2
N7-C8-O9,123.8
N7-C8-C10,118.2

C[C@@H](Cl)O[C@@H]1[C@@H]2[C@@H](C)CCC[C@@]2(CN)CC[C@@H]1B(O)O:

bond,length (Å)
C1-C2,1.506
C2-Cl3,1.842
C2-O4,1.368
O4-C5,1.441
C5-C6,1.528
C6-C7,1.537
C7-C8,1.525
C7-C9,1.530
C9-C10,1.524
C10-C11,1.524
C11-C12,1.534
C12-C13,1.543
C13-N14,1.467
C12-C15,1.533
C15-C16,1.525
C16-C17,1.527
C17-B18,1.577
B18-O19,1.374
B18-O20,1.365
C17-C5,1.532
C12-C6,1.552

angle,value (degrees)
C1-C2-Cl3,107.6
C1-C2-O4,109.5
Cl3-C2-O4,110.6
C2-O4-C5,117.8
O4-C5-C6,105.7
O4-C5-C17,114.8
C6-C5-C17,110.9
C5-C6-C7,113.8
C5-C6-C12,113.7
C7-C6-C12,112.9
C6-C7-C8,112.5
C6-C7-C9,109.5
C8-C7-C9,109.7
C7-C9-C10,113.0

C=C[C@@H](O/C=C/c1ccc(F)cc1)C(F)(F)F:

bond,length (Å)
C1=C2,1.330
C2-C3,1.499
C3-O4,1.411
O4-C5,1.359
C5=C6,1.338
C6-C7,1.468
C7:C8,1.399
C8:C9,1.388
C9:C10,1.383
C10-F11,1.343
C10:C12,1.382
C12:C13,1.389
C3-C14,1.524
C14-F15,1.331
C14-F16,1.332
C14-F17,1.335
C13:C7,1.398

angle,value (degrees)
C1-C2-C3,122.9
C2-C3-O4,112.5
C2-C3-C14,111.2
O4-C3-C14,104.8
C3-O4-C5,117.3
O4-C5-C6,127.8
C5-C6-C7,122.7
C6-C7-C8,122.5
C6-C7-C13,119.3
C8-C7-C13,118.2
C7-C8-C9,121.2
C8-C9-C10,118.7
C9-C10-F11,118.9
C9-C10-C12,122.1

Cc1ccc(/C=C\Br)cc1:

bond,length (Å)
C1-C2,1.502
C2:C3,1.393
C3:C4,1.388
C4:C5,1.398
C5-C6,1.465
C6=C7,1.335
C7-Br8,1.883
C5:C9,1.399
C9:C10,1.388
C10:C2,1.396

angle,value (degrees)
C1-C2-C3,121.2
C1-C2-C10,120.8
C3-C2-C10,118.0
C2-C3-C4,120.8
C3-C4-C5,121.2
C4-C5-C6,117.7
C4-C5-C9,118.0
C6-C5-C9,124.3
C5-C6-C7,131.7
C6-C7-Br8,126.9
C5-C9-C10,120.5
C9-C10-C2,121.5

Brc1ncccc1C1CC1:

bond,length (Å)
Br1-C2,1.898
C2:N3,1.315
N3:C4,1.339
C4:C5,1.384
C5:C6,1.390
C6:C7,1.391
C7-C8,1.483
C8-C9,1.501
C9-C10,1.503
C7:C2,1.403
C10-C8,1.505

angle,value (degrees)
Br1-C2-N3,115.4
Br1-C2-C7,118.8
N3-C2-C7,125.8
C2-N3-C4,117.3
N3-C4-C5,122.8
C4-C5-C6,118.4
C5-C6-C7,120.3
C6-C7-C8,122.7
C6-C7-C2,115.3
C8-C7-C2,121.9
C7-C8-C9,120.9
C7-C8-C10,119.6
C9-C8-C10,60.0
C8-C9-C10,60.2